## Calculated enthalpies of homolysis (isolated molecules, 298.15 K, from a machine-learned potential, ±0.6 kcal/mol)

### O=CCC(=O)c1cccc(C=O)c1

bond	radicals formed	enthalpy of homolysis (kcal/mol)
C-H	O=CCC(=O)c1cc[c]c(C=O)c1 + [H]	113.8
C-H	O=CCC(=O)c1[c]c(C=O)ccc1 + [H]	113.3
C-H	O=CCC(=O)c1c[c]cc(C=O)c1 + [H]	113.1
C-H	O=CCC(=O)c1[c]ccc(C=O)c1 + [H]	112.6
C-C	O=CCC(=O)c1c[c]ccc1 + [CH]=O	98.6
C-C	O=[C]CC=O + O=Cc1c[c]ccc1	98.3
C-H	O=[C]c1cccc(C(=O)CC=O)c1 + [H]	91.5
C-H	O=C[CH]C(=O)c1cccc(C=O)c1 + [H]	90.4
C-H	O=[C]CC(=O)c1cccc(C=O)c1 + [H]	89.6
C-C	[CH2]C=O + O=[C]c1cccc(C=O)c1	76.0
C-C	[CH]=O + [CH2]C(=O)c1cccc(C=O)c1	75.9

### O=CCC(=O)c1cccc(CO)c1

bond	radicals formed	enthalpy of homolysis (kcal/mol)
C-H	O=CCC(=O)c1cc[c]c(CO)c1 + [H]	113.2
C-H	O=CCC(=O)c1c[c]cc(CO)c1 + [H]	113.0
C-H	O=CCC(=O)c1[c]c(CO)ccc1 + [H]	112.6
C-H	O=CCC(=O)c1[c]ccc(CO)c1 + [H]	112.4
O-H	[O]Cc1cccc(C(=O)CC=O)c1 + [H]	105.2
C-C	O=CCC(=O)c1c[c]ccc1 + [CH2]O	99.4
C-C	O=[C]CC=O + OCc1c[c]ccc1	98.8
C-H	O=C[CH]C(=O)c1cccc(CO)c1 + [H]	90.7
C-H	O=[C]CC(=O)c1cccc(CO)c1 + [H]	89.5
C-H	O=CCC(=O)c1cccc([CH]O)c1 + [H]	82.7
C-O	[CH2]c1cccc(C(=O)CC=O)c1 + [OH]	82.6
C-C	[CH]=O + [CH2]C(=O)c1cccc(CO)c1	76.5
C-C	[CH2]C=O + O=[C]c1cccc(CO)c1	75.7

### O=CCC(=O)c1cccc(Cc2ccccc2)c1

bond	radicals formed	enthalpy of homolysis (kcal/mol)
C-H	O=CCC(=O)c1cccc(Cc2cc[c]cc2)c1 + [H]	112.9
C-H	O=CCC(=O)c1[c]ccc(Cc2ccccc2)c1 + [H]	112.8
C-H	O=CCC(=O)c1cccc(Cc2[c]cccc2)c1 + [H]	112.8
C-H	O=CCC(=O)c1cccc(Cc2c[c]ccc2)c1 + [H]	112.7
C-H	O=CCC(=O)c1cc[c]c(Cc2ccccc2)c1 + [H]	112.7
C-H	O=CCC(=O)c1c[c]cc(Cc2ccccc2)c1 + [H]	112.6
C-H	O=CCC(=O)c1[c]c(Cc2ccccc2)ccc1 + [H]	111.8
C-C	O=[C]CC=O + [c]1cccc(Cc2ccccc2)c1	99.5
C-C	[CH2]c1cccc(C(=O)CC=O)c1 + [c]1ccccc1	92.5
C-C	O=CCC(=O)c1c[c]ccc1 + [CH2]c1ccccc1	91.6
C-H	O=[C]CC(=O)c1cccc(Cc2ccccc2)c1 + [H]	90.5
C-H	O=C[CH]C(=O)c1cccc(Cc2ccccc2)c1 + [H]	90.4
C-H	O=CCC(=O)c1cccc([CH]c2ccccc2)c1 + [H]	82.6
C-C	[CH]=O + [CH2]C(=O)c1cccc(Cc2ccccc2)c1	76.9
C-C	[CH2]C=O + O=[C]c1cccc(Cc2ccccc2)c1	76.2

### O=CCC(=O)c1cccc(Cl)c1

bond	radicals formed	enthalpy of homolysis (kcal/mol)
C-H	O=CCC(=O)c1cc[c]c(Cl)c1 + [H]	114.7
C-H	O=CCC(=O)c1[c]c(Cl)ccc1 + [H]	114.0
C-H	O=CCC(=O)c1c[c]cc(Cl)c1 + [H]	113.3
C-H	O=CCC(=O)c1[c]ccc(Cl)c1 + [H]	113.2
C-C	O=[C]CC=O + Clc1c[c]ccc1	98.2
C-Cl	O=CCC(=O)c1c[c]ccc1 + [Cl]	96.4
C-H	O=[C]CC(=O)c1cccc(Cl)c1 + [H]	90.7
C-H	O=C[CH]C(=O)c1cccc(Cl)c1 + [H]	90.1
C-C	[CH]=O + [CH2]C(=O)c1cccc(Cl)c1	76.2
C-C	[CH2]C=O + O=[C]c1cccc(Cl)c1	75.9

### O=CCC(=O)c1cccc(O)c1

bond	radicals formed	enthalpy of homolysis (kcal/mol)
C-H	O=CCC(=O)c1cc[c]c(O)c1 + [H]	114.3
C-H	O=CCC(=O)c1[c]c(O)ccc1 + [H]	113.5
C-H	O=CCC(=O)c1[c]ccc(O)c1 + [H]	113.2
C-H	O=CCC(=O)c1c[c]cc(O)c1 + [H]	113.2
C-O	O=CCC(=O)c1c[c]ccc1 + [OH]	112.0
C-C	O=[C]CC=O + Oc1c[c]ccc1	99.2
C-H	O=C[CH]C(=O)c1cccc(O)c1 + [H]	89.9
O-H	[O]c1cccc(C(=O)CC=O)c1 + [H]	89.8
C-H	O=[C]CC(=O)c1cccc(O)c1 + [H]	89.7
C-C	[CH]=O + [CH2]C(=O)c1cccc(O)c1	76.3
C-C	[CH2]C=O + O=[C]c1cccc(O)c1	75.9

### O=CCC(=O)c1cccc([N+](=O)[O-])c1

bond	radicals formed	enthalpy of homolysis (kcal/mol)
C-H	O=CCC(=O)c1cc[c]c([N+](=O)[O-])c1 + [H]	115.8
C-H	O=CCC(=O)c1[c]c([N+](=O)[O-])ccc1 + [H]	114.3
C-H	O=CCC(=O)c1c[c]cc([N+](=O)[O-])c1 + [H]	113.8
C-H	O=CCC(=O)c1[c]ccc([N+](=O)[O-])c1 + [H]	113.3
C-C	O=[C]CC=O + O=[N+]([O-])c1c[c]ccc1	97.9
C-H	O=C[CH]C(=O)c1cccc([N+](=O)[O-])c1 + [H]	89.9
C-H	O=[C]CC(=O)c1cccc([N+](=O)[O-])c1 + [H]	89.4
C-C	[CH2]C=O + O=[C]c1cccc([N+](=O)[O-])c1	76.0
C-C	[CH]=O + [CH2]C(=O)c1cccc([N+](=O)[O-])c1	75.4
C-N	O=CCC(=O)c1c[c]ccc1 + O=[N+][O-]	72.0

### O=Cc1cccc(C(=O)CC2CC2)c1

bond	radicals formed	enthalpy of homolysis (kcal/mol)
C-H	O=Cc1[c]ccc(C(=O)CC2CC2)c1 + [H]	113.3
C-H	O=Cc1c[c]cc(C(=O)CC2CC2)c1 + [H]	112.8
C-H	O=Cc1[c]c(C(=O)CC2CC2)ccc1 + [H]	112.4
C-H	O=Cc1cc[c]c(C(=O)CC2CC2)c1 + [H]	111.8
C-H	O=Cc1cccc(C(=O)CC2[CH]C2)c1 + [H]	108.6
C-H	O=Cc1cccc(C(=O)C[C]2CC2)c1 + [H]	106.3
C-C	[CH]=O + O=C(CC1CC1)c1c[c]ccc1	98.7
C-C	O=Cc1c[c]ccc1 + O=[C]CC1CC1	97.5
C-C	[CH2]C(=O)c1cccc(C=O)c1 + [CH]1CC1	92.5
C-H	O=[C]c1cccc(C(=O)CC2CC2)c1 + [H]	90.9
C-H	O=Cc1cccc(C(=O)[CH]C2CC2)c1 + [H]	87.9
C-C	O=[C]c1cccc(C=O)c1 + [CH2]C1CC1	81.6

### O=Cc1cccc(C(=O)CF)c1

bond	radicals formed	enthalpy of homolysis (kcal/mol)
C-H	O=Cc1[c]ccc(C(=O)CF)c1 + [H]	113.7
C-H	O=Cc1c[c]cc(C(=O)CF)c1 + [H]	113.2
C-H	O=Cc1[c]c(C(=O)CF)ccc1 + [H]	112.8
C-H	O=Cc1cc[c]c(C(=O)CF)c1 + [H]	112.1
C-F	[CH2]C(=O)c1cccc(C=O)c1 + [F]	102.2
C-C	[CH]=O + O=C(CF)c1c[c]ccc1	98.7
C-C	O=Cc1c[c]ccc1 + O=[C]CF	97.3
C-H	O=[C]c1cccc(C(=O)CF)c1 + [H]	91.3
C-H	O=Cc1cccc(C(=O)[CH]F)c1 + [H]	90.6
C-C	O=[C]c1cccc(C=O)c1 + [CH2]F	82.1